## Length of the C=O bond by substituent, calculated (gas phase)

substituent: molecule, length of the C=O bond (Å)
- H: CC(=O)N(C)CC#N, 1.217
- isopropyl: CC(C)CC(=O)N(C)CC#N, 1.218
- mercapto: CN(CC#N)C(=O)CS, 1.219
- acetamido: CC(=O)NCC(=O)N(C)CC#N, 1.220
- hydroxy: CN(CC#N)C(=O)CO, 1.221

- nitro: COCNC(=O)OC[N+](=O)[O-], 1.203
- acetoxy: COCNC(=O)OCOC(C)=O, 1.206
- aminomethyl: COCNC(=O)OCCN, 1.208
- tert-butyl: COCNC(=O)OCC(C)(C)C, 1.209
- isopropyl: COCNC(=O)OCC(C)C, 1.209

- difluoromethyl: O=CCCCC(F)F, 1.207
- nitro: O=CCCC[N+](=O)[O-], 1.208
- dimethylamino: CN(C)CCCC=O, 1.208
- hydroxy: O=CCCCO, 1.208
- methoxycarbonyl: COC(=O)CCCC=O, 1.209